# Calculated bonds broken and formed (isolated molecules, 298.15 K, bond dissociation enthalpies in kJ/mol, from a machine-learned potential, ±2 kJ/mol)

OCCNCCc1ccccc1 + O → OCCNCO + Cc1ccccc1
Broken: C-C in OCCNCCc1ccccc1 298, O-H in O 496
Formed: C-O in OCCNCO 383, C-H in Cc1ccccc1 375
ΔH = 794 - 758 = 36 kJ/mol

CC(=O)c1cocc1O + Cl → CC(=O)c1c(O)coc1Cl + [H][H]
Broken: C-H in CC(=O)c1cocc1O 496, Cl-H in Cl 431
Formed: C-Cl in CC(=O)c1c(O)coc1Cl 419, H-H in [H][H] 435
ΔH = 927 - 854 = 73 kJ/mol

C#Cc1ncsn1 + [H][H] → C#C + c1ncsn1
Broken: C-C in C#Cc1ncsn1 576, H-H in [H][H] 435
Formed: C-H in C#C 557, C-H in c1ncsn1 477
ΔH = 1011 - 1034 = -23 kJ/mol

CC(C)(C)CCCCC(C)(C)C + ClCl → 2 CC(C)(C)CCCl
Broken: C-C in CC(C)(C)CCCCC(C)(C)C 367, Cl-Cl in ClCl 242
Formed: C-Cl in CC(C)(C)CCCl 352, C-Cl in CC(C)(C)CCCl 352
ΔH = 609 - 704 = -95 kJ/mol